# Electron affinities of radicals (computed, gas phase, 298.15 K, machine-learned potential, ±0.6 kcal/mol)

radical: anion | electron affinity (kcal/mol)
COC(=O)[C]1CCCCC1NC(C)=O: COC(=O)[C-]1CCCCC1NC(C)=O | 47.1
COC(=O)C1CCCCC1[N]C(C)=O: COC(=O)C1CCCCC1[N-]C(C)=O | 64.9
[CH2]C(=O)NC1CCCCC1C(=O)OC: [CH2-]C(=O)NC1CCCCC1C(=O)OC | 37.0
O=C([N]c1nnn[nH]1)c1ccnc(CCO)n1: O=C([N-]c1nnn[nH]1)c1ccnc(CCO)n1 | 101.2
O=C(NC1=NN=N[N]1)c1ccnc(CCO)n1: O=C(Nc1nnn[n-]1)c1ccnc(CCO)n1 | 92.2
[O]CCc1nccc(C(=O)Nc2nnn[nH]2)n1: O=C(Nc1nnn[nH]1)c1ccnc(CC[O-])n1 | 59.0
N#CC=C[CH]C(N)=O: N#CC=C[CH-]C(N)=O | 56.4
N#CC=CCC([NH])=O: N#CC=CCC([NH-])=O | 77.7
CSC[C](C)C(=O)O: CSC[C-](C)C(=O)O | 43.8
CSCC(C)C([O])=O: CSCC(C)C(=O)[O-] | 83.8
O=C([N]c1ccsc1)c1cccnn1: O=C([N-]c1ccsc1)c1cccnn1 | 69.4